**Isomers (calculated, isolated molecules, 298.15 K)**

C12H23NO (±1 kJ/mol):

isomer: ΔH relative to the lowest isomer listed (kJ/mol)
- CC[C@H]1CC[C@H]2N(CCO)CC[C@@]12C: 0
- CC[C@H]1CC[C@@H]2N(CCO)CC[C@]12C: 10
- CC[C@H]1CC[C@H]2N(CCO)CC[C@]12C: 50
- CC[C@H]1CC[C@@H]2N(CCO)CC[C@@]12C: 56

C10H11F3O3Si (±3 kJ/mol):

- CC(=O)OCO[SiH2]c1ccc(C(F)(F)F)cc1: 0
- COC(=O)CO[SiH2]c1ccc(C(F)(F)F)cc1: 38
- COC(=O)[SiH2]OCc1ccc(C(F)(F)F)cc1: 61
- O=C(OC[SiH3])OCc1ccc(C(F)(F)F)cc1: 153

C4H7BrO2 (±1.4 kJ/mol):

- CC(=O)C[C@H](O)Br: 0
- CC(=O)[C@H](O)CBr: 14
- O=C(CBr)CCO: 36
- OC/C=C/[C@H](O)Br: 93
- OC[C@H](O)/C=C\Br: 100
- CO[C@H](O)/C=C/Br: 117
- COC/C(O)=C/Br: 121
- CO/C=C/OCBr: 177

C15H22N2O2 (±1.2 kJ/mol):

- C=Cc1ccc([C@H](C)[C@H](OC)C(N)=O)cc1N(C)C: 0
- C=Cc1ccc([C@H](C)[C@@H](OC)C(N)=O)cc1N(C)C: 3

C7H7Br (±0.8 kJ/mol):

- C#C/C=C(\Br)C1CC1: 0
- C#C/C=C(/Br)C1CC1: 3

C10H19N3 (±1 kJ/mol):

- C(=N\C1CNCCNC1)/C1CCC1: 0
- C(=N/C1CNCCNC1)/C1CCC1: 11

C20H31N3S (±1.4 kJ/mol):

- C[C@]1(CSc2ccccc2CCN)C[C@]23NCC[C@H]2CCN[C@]13C: 0
- C[C@]1(CSc2ccccc2CCN)C[C@]23NCC[C@@H]2CCN[C@]13C: 9
- C[C@]1(CSc2ccccc2CCN)C[C@]23NCC[C@H]2CCN[C@@]13C: 66
- C[C@]1(CSc2ccccc2CCN)C[C@]23NCC[C@@H]2CCN[C@@]13C: 248

C12H21N3O5S (±1.3 kJ/mol):

- COC(=O)N(C)CO[C@H]1C[C@]2(/C=N\O)[C@@H](N)[C@H](SC)O[C@H]12: 0
- COC(=O)N(C)CO[C@H]1C[C@]2(/C=N/O)[C@@H](N)[C@@H](SC)O[C@@H]12: 127